# Isomers (calculated, gas phase, 298.15 K)

## C10H12O2S (±1 kJ/mol)

isomer	enthalpy above the lowest of these (kJ/mol)
C#CC/C=C\S[C@@H](C=C)CC(=O)O	1
C#CC/C=C/S[C@@H](C=C)CC(=O)O	0

## C6H8BNO2 (±1.9 kJ/mol)

isomer	enthalpy above the lowest of these (kJ/mol)
CC#C/N=C/C=C/B(O)O	79
CC#C[C@@H](C#N)CB(O)O	0

## C5H4N2O4 (±2 kJ/mol)

isomer	enthalpy above the lowest of these (kJ/mol)
N#CC(=O)/C=C/[C@@H](O)[N+](=O)[O-]	38
N#CCC(=O)C(=O)C[N+](=O)[O-]	0

## C9H9NOS (±0.9 kJ/mol)

isomer	enthalpy above the lowest of these (kJ/mol)
CC#C/C(Cc1cccs1)=N/O	4
CC#C/C(Cc1cccs1)=N\O	0